Reaction enthalpies from bond strengths (computed, gas phase, 298.15 K, bond dissociation enthalpies in kJ/mol, from a machine-learned potential, ±2 kJ/mol):

C=CCC(O)(C#N)CC + ClCl -> C=CCC(O)(C#N)CCl + CCl; broken C-C in C=CCC(O)(C#N)CC 388, Cl-Cl in ClCl 242; formed C-Cl in C=CCC(O)(C#N)CCl 355, C-Cl in CCl 350; ΔH 630 - 705 = -75 kJ/mol

CC(=O)OC(=O)CCF + C -> COC(C)=O + O=CCCF; broken O-C in CC(=O)OC(=O)CCF 376, C-H in C 438; formed O-C in COC(C)=O 365, C-H in O=CCCF 376; ΔH 814 - 741 = 73 kJ/mol